# Acidities (calculated, gas phase, 298.15 K, from a machine-learned potential, ±2 kJ/mol)

## CC(C)(C)c1c[nH]c(CO)n1

| ion formed | atom | deprotonation enthalpy (kJ/mol) |
| --- | --- | --- |
| CC(C)(C)c1c[n-]c(CO)n1 | N | 1430 |
| CC(C)(C)c1c[nH]c(C[O-])n1 | O | 1507 |

## CC(C)(C)c1c[nH]c2cc(F)ccc12

| ion formed | atom | deprotonation enthalpy (kJ/mol) |
| --- | --- | --- |
| CC(C)(C)c1c[n-]c2cc(F)ccc12 | N | 1446 |

## O=CCC(=O)C=CCC1CC1

| ion formed | atom | deprotonation enthalpy (kJ/mol) |
| --- | --- | --- |
| O=C[CH-]C(=O)C=CCC1CC1 | C | 1407 |